## Computed reaction thermochemistry (isolated molecules, 298.15 K, machine-learned potential, ±0.03 eV)

reaction	reaction enthalpy (eV)	ΔG (eV)
O=C(O)c1cccc2ccccc12 + ClCl -> O=C(O)c1ccc(Cl)c2ccccc12 + Cl	-1.253	-1.231
O=C(O)c1cccc2ccccc12 + O[N+](=O)[O-] -> O=C(O)c1cc([N+](=O)[O-])cc2ccccc12 + O	-1.285	-1.225
O=Cc1cccc2ccccc12 + C#N -> N#CC(O)c1cccc2ccccc12	-0.426	0.051
O=Cc1cccc2ccccc12 + O -> OC(O)c1cccc2ccccc12	-0.152	0.340
O=[N+]([O-])c1cccc2ccccc12 + ClCl -> O=[N+]([O-])c1cccc2c(Cl)cccc12 + Cl	-1.230	-1.207
O=[N+]([O-])c1cccc2ccccc12 + 3 [H][H] -> Nc1cccc2ccccc12 + 2 O	-4.874	-4.731
OCCc1cccc2ccccc12 + C -> CCO + Cc1cccc2ccccc12	0.135	0.032
OCCc1cccc2ccccc12 + O[N+](=O)[O-] -> O=[N+]([O-])c1ccc2cccc(CCO)c2c1 + O	-1.299	-1.254
Sc1cccc2ccccc12 + O[N+](=O)[O-] -> O=[N+]([O-])c1ccc2cccc(S)c2c1 + O	-1.328	-1.274
Sc1cccc2ccccc12 + ClCl -> Sc1cccc2cccc(Cl)c12 + Cl	-0.915	-0.889
c1ccc2c(-c3ccncc3)cccc2c1 + ClCl -> Clc1ccc2cccc(-c3ccncc3)c2c1 + Cl	-1.274	-1.252
c1ccc2c(-c3ccncc3)cccc2c1 + O[N+](=O)[O-] -> O=[N+]([O-])c1cc(-c2ccncc2)c2ccccc2c1 + O	-1.312	-1.250